# Reaction enthalpies from bond strengths (computed, isolated molecules, 298.15 K, bond dissociation enthalpies in kJ/mol, machine-learned potential, ±2 kJ/mol)

c1occ2c1CCCN2 + hydrogen chloride (Cl) -> Clc1occ2c1CCCN2 + hydrogen ([H][H])
Broken: C-H in c1occ2c1CCCN2 498, Cl-H in hydrogen chloride (Cl) 431
Formed: C-Cl in Clc1occ2c1CCCN2 427, H-H in hydrogen ([H][H]) 435
ΔH = 929 - 862 = 67 kJ/mol